# Bond strengths (calculated, gas phase, 298.15 K, ±1.8 kJ/mol)

## COCC(C)(O)O

| bond | radicals formed | bond dissociation enthalpy (kJ/mol) |
| --- | --- | --- |
| O-H | COCC(C)([O])O + [H] (hydrogen atom) | 445 |
| C-H | [CH2]C(O)(O)COC + [H] (hydrogen atom) | 434 |
| C-O | COC[C](C)O + [OH] (hydroxyl radical) | 415 |
| C-H | CO[CH]C(C)(O)O + [H] (hydrogen atom) | 410 |
| C-H | [CH2]OCC(C)(O)O + [H] (hydrogen atom) | 406 |
| C-C | COC[C](O)O + [CH3] (methyl radical) | 374 |
| C-O | C[O] (methoxy radical) + [CH2]C(C)(O)O | 367 |
| C-C | [CH2]OC + C[C](O)O | 360 |
| C-O | [CH3] (methyl radical) + CC(O)(O)C[O] | 351 |

## C#CCC(N)CO

| bond | radicals formed | bond dissociation enthalpy (kJ/mol) |
| --- | --- | --- |
| C-H | [C]#CCC(N)CO + [H] (hydrogen atom) | 557 |
| C-C | [C]#C + [CH2]C(N)CO | 527 |
| O-H | C#CCC(N)C[O] + [H] (hydrogen atom) | 446 |
| N-H | C#CCC([NH])CO + [H] (hydrogen atom) | 430 |
| C-O | C#CCC([CH2])N + [OH] (hydroxyl radical) | 405 |
| C-H | C#CCC(N)[CH]O + [H] (hydrogen atom) | 393 |
| C-H | C#CC[C](N)CO + [H] (hydrogen atom) | 390 |
| C-N | C#CC[CH]CO + [NH2] (amino radical) | 378 |
| C-H | C#C[CH]C(N)CO + [H] (hydrogen atom) | 375 |
| C-C | C#CC[CH]N + [CH2]O | 346 |
| C-C | C#C[CH2] + N[CH]CO | 311 |

## CC(=O)CNC[N+](=O)[O-]

| bond | radicals formed | bond dissociation enthalpy (kJ/mol) |
| --- | --- | --- |
| N-H | CC(=O)C[N]C[N+](=O)[O-] + [H] (hydrogen atom) | 432 |
| C-H | [CH2]C(=O)CNC[N+](=O)[O-] + [H] (hydrogen atom) | 403 |
| C-N | CC(=O)C[NH] + [CH2][N+](=O)[O-] | 366 |
| C-C | [CH3] (methyl radical) + O=[C]CNC[N+](=O)[O-] | 364 |
| C-H | CC(=O)CN[CH][N+](=O)[O-] + [H] (hydrogen atom) | 363 |
| C-H | CC(=O)[CH]NC[N+](=O)[O-] + [H] (hydrogen atom) | 337 |
| C-N | [CH2]C(C)=O + [NH]C[N+](=O)[O-] | 337 |
| C-C | C[C]=O (acetyl radical) + [CH2]NC[N+](=O)[O-] | 328 |
| C-N | [CH2]NCC(C)=O + O=[N+][O-] | 241 |

## COC1=CCCS1(=O)=O

| bond | radicals formed | bond dissociation enthalpy (kJ/mol) |
| --- | --- | --- |
| C-H | COC1=[C]CCS1(=O)=O + [H] (hydrogen atom) | 473 |
| C-O | C[O] (methoxy radical) + O=S1(=O)[C]=CCC1 | 432 |
| C-H | [CH2]OC1=CCCS1(=O)=O + [H] (hydrogen atom) | 417 |
| C-H | COC1=CC[CH]S1(=O)=O + [H] (hydrogen atom) | 415 |
| C-H | COC1=C[CH]CS1(=O)=O + [H] (hydrogen atom) | 354 |
| C-O | [CH3] (methyl radical) + [O]C1=CCCS1(=O)=O | 264 |

## NCc1ncn[nH]1

| bond | radicals formed | bond dissociation enthalpy (kJ/mol) |
| --- | --- | --- |
| C-H | NCc1n[c]n[nH]1 + [H] (hydrogen atom) | 496 |
| N-H | NCC1=NC=N[N]1 + [H] (hydrogen atom) | 451 |
| C-C | [CH2]N + [c]1ncn[nH]1 | 441 |
| N-H | [NH]Cc1ncn[nH]1 + [H] (hydrogen atom) | 419 |
| C-H | N[CH]c1ncn[nH]1 + [H] (hydrogen atom) | 343 |
| C-N | [NH2] (amino radical) + [CH2]c1ncn[nH]1 | 323 |